# Calculated proton affinities (isolated molecules, 298.15 K, machine-learned potential, ±2 kJ/mol)

## CC(=O)CC=CC(=O)CNC(C)=O

ion formed,atom,proton affinity (kJ/mol)
CC(=O)CC=CC(=O)CNC(C)=[OH+],O,920.0

## CC(=O)CC(O)CC#N

ion formed,atom,proton affinity (kJ/mol)
CC(=[OH+])CC(O)CC#N,O,843.8
CC(=O)CC(O)CC#[NH+],N,808.1

## C1COCC2CCC2C1

ion formed,atom,proton affinity (kJ/mol)
C1C[OH+]CC2CCC2C1,O,839.6

## CS(=O)(=O)CNS(=O)(=O)CO

ion formed,atom,proton affinity (kJ/mol)
CS(=O)(=[OH+])CNS(=O)(=O)CO,O,831.1
CS(=O)(=O)CNS(=O)(=[OH+])CO,O,826.3

## N#Cc1cc(-c2ccccc2)on1

ion formed,atom,proton affinity (kJ/mol)
N#Cc1cc(-c2ccccc2)o[nH+]1,N,829.3
[NH+]#Cc1cc(-c2ccccc2)on1,N,778.6

## c1nc2cnncc2o1

ion formed,atom,proton affinity (kJ/mol)
c1nc2c[nH+]ncc2o1,N,914.0
c1nc2cn[nH+]cc2o1,N,908.9
c1[nH+]c2cnncc2o1,N,821.7

## CC(=O)CN(C)C(=O)CS

ion formed,atom,proton affinity (kJ/mol)
CC(=O)CN(C)C(=[OH+])CS,O,920.2

## CC(=O)N(CCc1ccccn1)c1[nH]ncc1Nc1nnon1

ion formed,atom,proton affinity (kJ/mol)
CC(=O)N(CCc1cccc[nH+]1)c1[nH]ncc1Nc1nnon1,N,966.5
CC(=O)N(CCc1ccccn1)c1[nH][nH+]cc1Nc1nnon1,N,952.8
CC(=O)N(CCc1ccccn1)c1[nH]ncc1Nc1n[nH+]on1,N,784.6

## C=Cc1csc(CC)n1

ion formed,atom,proton affinity (kJ/mol)
C=Cc1csc(CC)[nH+]1,N,933.4

## N#CN1CCC(Cl)CC1

ion formed,atom,proton affinity (kJ/mol)
[NH+]#CN1CCC(Cl)CC1,N,863.7
N#C[NH+]1CCC(Cl)CC1,N,804.5

## C#CCC(=O)Nc1cccc(OC(C)=O)c1

ion formed,atom,proton affinity (kJ/mol)
C#CCC(=[OH+])Nc1cccc(OC(C)=O)c1,O,887.9
C#CCC(=O)Nc1cccc(OC(C)=[OH+])c1,O,872.4
C#CCC(=O)Nc1cccc([OH+]C(C)=O)c1,O,777.7